Calculated positions (Å), relaxed molecules. Atoms in the order of the SMILES, hydrogens last

atom x y z
N1 -0.346 -3.897 -1.744
C2 -0.001 -2.540 -2.089
C3 0.747 -1.777 -1.019
O4 1.108 -2.200 0.035
O5 0.921 -0.466 -1.414
C6 1.902 0.291 -0.782
O7 2.986 -0.139 -0.541
C8 1.398 1.679 -0.501
C9 0.250 1.642 0.479
C10 0.379 0.948 1.681
C11 -0.668 0.902 2.591
C12 -1.854 1.562 2.293
Cl13 -3.165 1.509 3.421
C14 -2.005 2.258 1.102
C15 -0.948 2.290 0.199
H16 0.486 -4.408 -1.482
H17 -0.944 -3.905 -0.929
H18 -0.898 -1.971 -2.337
H19 0.622 -2.526 -2.984
H20 2.236 2.257 -0.118
H21 1.067 2.121 -1.441
H22 1.300 0.425 1.907
H23 -0.572 0.359 3.520
H24 -2.936 2.762 0.887
H25 -1.065 2.826 -0.734

Bonds of each atom but hydrogen, with their lengths:
N1: C2 1.442, H16 1.011, H17 1.011
C2: N1 1.442, C3 1.512, H18 1.091, H19 1.091
C3: C2 1.512, O4 1.192, O5 1.380
O4: C3 1.192
O5: C3 1.380, C6 1.391
C6: O5 1.391, O7 1.191, C8 1.503
O7: C6 1.191
C8: C6 1.503, C9 1.510, H20 1.088, H21 1.090
C9: C8 1.510, C10 1.394, C15 1.391
C10: C9 1.394, C11 1.388, H22 1.083
C11: C10 1.388, C12 1.390, H23 1.080
C12: C11 1.390, Cl13 1.730, C14 1.388
Cl13: C12 1.730
C14: C12 1.388, C15 1.391, H24 1.080
C15: C9 1.391, C14 1.391, H25 1.082

Double bonds: C3=O4, C6=O7
Aromatic bonds: C9:C10, C9:C15, C10:C11, C11:C12, C12:C14, C14:C15

SMILES: NCC(=O)OC(=O)Cc1ccc(Cl)cc1

atom x y z
C1 -0.624 2.890 0.948
C2 -1.674 2.113 0.687
C3 -2.216 1.885 -0.689
C4 -2.076 0.443 -1.156
C5 -2.591 0.236 -2.561
O6 -0.667 0.111 -1.180
C7 -0.174 -0.549 -0.132
O8 -0.817 -0.964 0.799
C9 1.316 -0.716 -0.272
N10 1.810 -1.473 0.843
C11 3.117 -1.818 0.918
C12 3.522 -2.608 2.138
O13 3.914 -1.502 0.050
H14 -0.256 3.020 1.955
H15 -0.111 3.421 0.157
H16 -2.161 1.584 1.498
H17 -3.280 2.136 -0.721
H18 -1.702 2.532 -1.404
H19 -2.564 -0.232 -0.454
H20 -2.462 -0.800 -2.870
H21 -2.055 0.877 -3.259
H22 -3.651 0.482 -2.607
H23 1.540 -1.209 -1.218
H24 1.773 0.274 -0.321
H25 1.146 -1.733 1.552
H26 4.248 -2.024 2.700
H27 2.682 -2.854 2.784
H28 4.009 -3.522 1.812

Bonds of each atom but hydrogen, with their lengths:
C1: C2 1.332, H14 1.080, H15 1.082
C2: C1 1.332, C3 1.496, H16 1.084
C3: C2 1.496, C4 1.522, H17 1.094, H18 1.093
C4: C3 1.522, C5 1.511, O6 1.448, H19 1.089
C5: C4 1.511, H20 1.089, H21 1.089, H22 1.089
O6: C4 1.448, C7 1.333
C7: O6 1.333, O8 1.205, C9 1.506
O8: C7 1.205
C9: C7 1.506, N10 1.435, H23 1.090, H24 1.091
N10: C9 1.435, C11 1.354, H25 1.006
C11: N10 1.354, C12 1.509, O13 1.220
C12: C11 1.509, H26 1.088, H27 1.088, H28 1.086
O13: C11 1.220

Double bonds: C1=C2, C7=O8, C11=O13

SMILES: C=CC[C@@H](C)OC(=O)CNC(C)=O

atom x y z
C1 1.700 2.080 2.017
C2 0.723 0.927 1.831
C3 0.639 0.504 0.394
N4 -0.197 1.363 -0.475
C5 -0.597 -0.020 -0.207
N6 -0.486 -0.958 -1.281
C7 -1.645 -0.871 -2.156
C8 -0.330 -2.310 -0.769
H9 1.399 2.926 1.402
H10 1.737 2.407 3.055
H11 2.709 1.788 1.721
H12 -0.273 1.228 2.161
H13 1.024 0.072 2.443
H14 1.554 0.131 -0.053
H15 0.217 1.376 -1.403
H16 -1.489 -0.104 0.415
H17 -1.502 -1.525 -3.015
H18 -1.759 0.152 -2.511
H19 -2.575 -1.165 -1.647
H20 -1.201 -2.639 -0.185
H21 0.553 -2.359 -0.134
H22 -0.200 -2.999 -1.603

Bonds of each atom but hydrogen, with their lengths:
C1: C2 1.523, H9 1.088, H10 1.089, H11 1.091
C2: C1 1.523, C3 1.500, H12 1.092, H13 1.094
C3: C2 1.500, N4 1.481, C5 1.471, H14 1.085
N4: C3 1.481, C5 1.464, H15 1.016
C5: C3 1.471, N4 1.464, N6 1.430, H16 1.091
N6: C5 1.430, C7 1.455, C8 1.454
C7: N6 1.455, H17 1.089, H18 1.089, H19 1.100
C8: N6 1.454, H20 1.099, H21 1.089, H22 1.090

SMILES: CC[C@@H]1N[C@H]1N(C)C

atom x y z
C1 -1.511 1.125 -1.216
S2 -1.078 1.048 0.490
O3 -1.307 2.332 1.082
O4 -1.671 -0.125 1.061
C5 0.691 0.790 0.472
C6 1.048 -0.555 -0.126
O7 1.170 -0.686 -1.335
C8 1.201 -1.632 0.815
N9 1.458 -2.814 0.294
N10 1.687 -3.791 -0.213
H11 -1.052 2.007 -1.655
H12 -1.176 0.219 -1.712
H13 -2.595 1.207 -1.237
H14 1.142 1.588 -0.113
H15 0.976 0.884 1.519
H16 1.019 -1.596 1.873

Bonds of each atom but hydrogen, with their lengths:
C1: S2 1.762, H11 1.087, H12 1.086, H13 1.087
S2: C1 1.762, O3 1.432, O4 1.433, C5 1.788
O3: S2 1.432
O4: S2 1.433
C5: S2 1.788, C6 1.515, H14 1.087, H15 1.089
C6: C5 1.515, O7 1.222, C8 1.438
O7: C6 1.222
C8: C6 1.438, N9 1.317, H16 1.074
N9: C8 1.317, N10 1.124
N10: N9 1.124

Double bonds: S2=O3, S2=O4, C6=O7, C8=N9, N9=N10

SMILES: CS(=O)(=O)CC(=O)C=[N+]=[N-]